# Computed electron affinities of radicals (isolated molecules, 298.15 K, from a machine-learned potential, ±2 kJ/mol)

radical: anion | electron affinity (kJ/mol)
- [NH]CCC(=O)C=CCF: [NH-]CCC(=O)C=CCF | 127.5
- NCC=CC(=O)[CH]O: NCC=CC(=O)[CH-]O | 176.7
- NC[CH]C(=O)C=CCF: NC[CH-]C(=O)C=CCF | 223.2
- NCC=CC(=O)C[O]: NCC=CC(=O)C[O-] | 230.5